Computed positions (bohr), displacements from the relaxed shape (bohr), forces (hartree/bohr, ±0.00018) and work on the way back, half of force times distance (hartree), distorted molecules. Atoms in the order of the SMILES, hydrogens last

**C=C(S)/C=C\CN**

atom x y z dx dy dz Fx Fy Fz work
C1 1.919 -1.784 -3.200 -0.042 -0.059 0.020 -0.0022 0.0564 0.0296 0.0013
C2 2.877 -0.027 -1.541 0.070 0.071 -0.062 0.0112 -0.0858 -0.0410 0.0014
S3 5.955 -0.449 -0.408 0.000 -0.066 -0.025 0.0052 0.0089 0.0155 0.0005
C4 1.445 1.903 -0.602 0.097 -0.151 -0.093 -0.0459 0.1007 0.0508 0.0122
C5 -0.937 1.909 0.410 0.092 -0.041 0.055 -0.0239 -0.0046 -0.0134 0.0014
C6 -2.812 -0.346 0.662 -0.154 0.001 0.064 0.0696 0.0213 -0.0563 0.0072
N7 -3.889 -0.238 3.060 0.111 0.009 0.041 -0.0813 -0.0304 -0.0108 0.0049
H8 0.139 -1.352 -4.034 0.001 0.079 0.060 -0.0106 -0.0012 -0.0054 0.0002
H9 2.960 -3.275 -3.871 -0.129 0.035 -0.033 0.0231 -0.0348 -0.0125 0.0019
H10 5.481 0.588 1.914 -0.055 0.050 -0.018 0.0049 -0.0061 -0.0127 0.0002
H11 2.409 3.818 -0.380 0.072 -0.029 0.075 -0.0096 -0.0265 -0.0061 0.0002
H12 -1.952 3.656 1.035 -0.061 -0.025 0.003 0.0231 -0.0102 -0.0042 0.0006
H13 -1.559 -1.925 0.159 -0.037 0.126 -0.172 -0.0072 -0.0123 0.0091 0.0014
H14 -4.115 -0.269 -0.982 -0.030 0.062 -0.087 -0.0034 0.0041 0.0183 0.0006
H15 -5.199 -1.750 3.105 0.027 -0.044 -0.048 0.0214 0.0275 0.0138 0.0006
H16 -2.691 -0.365 4.442 0.062 0.079 -0.012 0.0254 -0.0072 0.0253 -0.0004

Sum of the work: 0.0342 hartree. Energy above the relaxed shape: 0.0334 hartree

**N#C/C=C\C=N/c1ccc(N)cc1**

atom x y z dx dy dz Fx Fy Fz work
N1 -3.357 7.939 -6.378 -0.008 -0.031 0.078 -0.0026 0.0477 -0.0810 0.0039
C2 -3.243 6.830 -4.578 0.054 -0.030 -0.009 -0.0024 -0.0499 0.0958 -0.0003
C3 -3.290 5.504 -2.149 -0.030 -0.016 0.072 -0.0031 0.0301 -0.0409 0.0017
C4 -1.861 3.499 -1.843 -0.015 0.052 -0.004 0.0167 -0.0307 0.0128 0.0009
C5 -0.203 2.445 -3.799 0.009 0.086 -0.012 0.0205 -0.0488 0.0208 0.0021
N6 1.164 0.364 -3.549 -0.007 -0.030 -0.006 -0.0250 0.0273 0.0009 0.0003
C7 1.151 -1.000 -1.166 -0.023 -0.103 0.026 0.0627 0.0877 -0.0196 0.0055
C8 -0.427 -2.869 -0.711 0.061 0.025 0.058 -0.0686 -0.0440 -0.0530 0.0042
C9 -0.455 -4.087 1.500 -0.027 0.123 0.000 0.0076 -0.0473 0.0687 0.0030
C10 1.392 -3.528 3.419 0.088 0.050 0.035 -0.0483 -0.0196 -0.0237 0.0030
N11 1.283 -4.778 5.729 0.001 0.049 0.013 0.0153 -0.0182 0.0132 0.0004
C12 3.006 -1.595 2.934 0.022 0.000 -0.001 0.0250 0.0249 -0.0044 -0.0003
C13 2.959 -0.272 0.654 0.032 0.003 -0.013 -0.0224 -0.0219 -0.0003 0.0004
H14 -4.512 6.314 -0.782 -0.065 0.041 -0.042 -0.0069 0.0013 0.0116 0.0000
H15 -1.945 2.507 -0.052 -0.036 -0.021 -0.036 0.0023 0.0001 -0.0014 0.0000
H16 -0.140 3.337 -5.614 0.034 0.025 -0.007 0.0014 0.0058 -0.0076 -0.0001
H17 -1.760 -3.485 -2.271 0.064 -0.072 -0.046 0.0157 0.0101 0.0221 0.0004
H18 -1.788 -5.702 1.893 -0.041 0.040 0.080 0.0146 0.0212 -0.0073 0.0002
H19 0.611 -6.600 5.609 0.018 -0.003 -0.024 0.0055 0.0169 -0.0004 0.0000
H20 3.019 -4.801 6.601 0.061 0.000 -0.016 -0.0153 -0.0005 -0.0045 0.0004
H21 4.386 -1.024 4.323 0.043 0.053 -0.049 0.0019 -0.0011 0.0036 0.0001
H22 4.275 1.216 0.344 0.026 -0.029 0.014 0.0054 0.0088 -0.0053 0.0001

Sum of the work: 0.0259 hartree. Energy above the relaxed shape: 0.0254 hartree

**CC#Cc1ccnc(S)n1**

atom x y z dx dy dz Fx Fy Fz work
C1 0.202 -6.989 -1.873 -0.072 -0.101 -0.472 0.0333 0.0823 0.2272 0.0590
C2 0.031 -3.978 -0.681 -0.126 0.234 0.079 -0.0364 -0.5131 -0.1937 0.0654
C3 0.241 -2.103 -0.022 0.177 -0.117 0.244 0.0183 0.4454 0.1315 0.0084
C4 -0.245 0.537 0.477 -0.196 -0.098 0.093 0.0780 -0.0021 -0.0327 0.0091
C5 -0.171 1.408 2.801 0.146 0.014 -0.093 -0.0596 -0.0296 0.1260 0.0104
C6 -0.762 3.899 3.299 -0.353 -0.069 -0.043 0.0923 0.1098 -0.0070 0.0199
N7 -0.143 5.713 1.415 0.115 0.032 -0.085 -0.0618 -0.0393 0.0269 0.0053
C8 -0.009 4.606 -1.014 0.000 -0.135 -0.187 0.0101 0.1442 0.0766 0.0169
S9 0.222 7.354 -3.132 0.043 0.317 0.081 -0.0021 -0.0853 -0.0493 0.0156
N10 0.466 2.385 -1.205 0.358 0.066 0.299 -0.0207 -0.1349 -0.0910 0.0218
H11 -0.562 -8.177 -0.040 -0.055 -0.142 -0.156 0.0112 0.0282 -0.0418 -0.0010
H12 2.115 -7.364 -1.556 -0.110 0.098 0.154 0.0301 -0.0095 -0.0251 0.0041
H13 -0.907 -7.504 -3.171 -0.117 -0.244 -0.051 -0.0727 -0.0268 -0.1161 -0.0105
H14 -0.222 0.171 4.593 0.222 0.145 0.193 0.0002 0.0118 -0.0358 0.0026
H15 -0.336 4.902 5.264 0.276 0.199 0.023 -0.0240 -0.0324 -0.0386 0.0070
H16 0.133 5.339 -5.373 -0.257 -0.004 -0.297 0.0039 0.0513 0.0430 0.0070

Sum of the work: 0.2409 hartree. Energy above the relaxed shape: 0.2553 hartree

**C=C[C@H]1C=C[C@H](F)C=C1**

atom x y z dx dy dz Fx Fy Fz work
C1 -1.102 -5.648 -1.172 0.093 -0.123 0.000 -0.0127 0.0485 -0.0445 0.0036
C2 -0.630 -3.568 0.054 -0.047 -0.142 -0.020 0.0232 0.0754 -0.0066 0.0058
C3 -0.261 -0.800 -1.162 0.122 0.052 -0.030 -0.0570 -0.0268 -0.0079 0.0041
C4 -2.207 1.012 -0.027 0.069 0.089 -0.035 -0.0159 -0.0286 0.0003 0.0018
C5 -1.652 3.056 1.333 0.009 0.014 0.115 -0.0097 0.0077 -0.0267 0.0015
C6 0.936 4.048 1.530 -0.062 0.148 -0.033 0.0159 -0.1120 0.0275 0.0092
F7 1.263 6.276 0.667 0.041 -0.081 0.092 0.0051 0.0887 -0.0409 0.0054
C8 2.841 2.199 0.294 -0.047 -0.052 0.011 0.0314 0.0821 0.0407 0.0026
C9 2.311 0.153 -0.895 0.042 0.021 0.032 0.0010 -0.0492 -0.0281 0.0009
H10 -1.699 -5.462 -3.111 -0.110 0.025 0.069 0.0054 -0.0083 -0.0055 0.0006
H11 -1.234 -7.280 -0.245 0.084 0.049 -0.019 -0.0055 -0.0668 0.0313 0.0022
H12 -0.230 -3.415 2.011 -0.039 0.083 -0.074 0.0032 -0.0095 0.0185 0.0011
H13 -0.877 -0.988 -3.203 -0.041 0.099 -0.064 0.0131 0.0001 0.0165 0.0008
H14 -4.204 0.342 -0.263 0.039 -0.042 -0.092 0.0197 0.0108 0.0040 0.0000
H15 -3.074 4.345 1.970 0.036 0.095 -0.037 -0.0113 0.0003 0.0063 0.0003
H16 1.340 4.109 3.511 -0.106 0.014 -0.058 0.0095 -0.0005 0.0192 0.0011
H17 4.817 2.959 0.476 -0.018 0.090 0.103 -0.0195 -0.0135 -0.0049 0.0007
H18 3.760 -1.006 -1.754 0.033 -0.001 0.050 0.0040 0.0016 0.0007 -0.0001

Sum of the work: 0.0417 hartree. Energy above the relaxed shape: 0.0401 hartree